# Calculated binding of pairs of molecules (isolated molecules, best geometry found, against the relaxed molecules far apart, ±0.4 kJ/mol)

pair: energy gained on contact (kJ/mol) | closest contact
CC[C@@H]([SiH3])C#N with CO (methanol): 21.6 | N···H 2.20 Å
CCl (chloromethane) with O=c1cccc[nH]1 (2-pyridone): 29.4 | H···O 2.22 Å
[Br-] (bromide) with CS(C)=O (dimethyl sulfoxide): 71.0 | Br···H 2.65 Å
CSC(=O)CN with CNC(C)=O (N-methylacetamide): 28.9 | H···O 2.21 Å